Calculated reaction enthalpies from bond strengths (isolated molecules, 298.15 K, bond dissociation enthalpies in kJ/mol, machine-learned potential, ±2 kJ/mol)

OCC1CCCCC1S + [H][H] -> S + OCC1CCCCC1; broken S-C in OCC1CCCCC1S 314.3, H-H in [H][H] 435.4; formed S-H in S 380.5, C-H in OCC1CCCCC1 414.9; ΔH 749.7 - 795.4 = -45.7 kJ/mol

C#CC1CCN=N1 + S -> SC1CCN=N1 + C#C; broken C-C in C#CC1CCN=N1 454.4, S-H in S 380.5; formed C-S in SC1CCN=N1 250.2, C-H in C#C 557.2; ΔH 834.9 - 807.4 = 27.5 kJ/mol

C=C(C)C1CCN=N1 + ClCl -> C=C(C)Cl + ClC1CCN=N1; broken C-C in C=C(C)C1CCN=N1 353.2, Cl-Cl in ClCl 242.0; formed C-Cl in C=C(C)Cl 393.3, C-Cl in ClC1CCN=N1 289.6; ΔH 595.2 - 682.9 = -87.7 kJ/mol

CC(=O)NC1CCN=N1 + O -> CC(=O)O + NC1CCN=N1; broken C-N in CC(=O)NC1CCN=N1 398.9, O-H in O 496.4; formed C-O in CC(=O)O 457.5, N-H in NC1CCN=N1 426.2; ΔH 895.3 - 883.7 = 11.6 kJ/mol

CC(C)C1CCN=N1 + F -> FC1CCN=N1 + CCC; broken C-C in CC(C)C1CCN=N1 313.6, F-H in F 570.3; formed C-F in FC1CCN=N1 415.8, C-H in CCC 411.8; ΔH 883.9 - 827.6 = 56.3 kJ/mol